Calculated bonds broken and formed (gas phase, 298.15 K, bond dissociation enthalpies in kJ/mol, ±2 kJ/mol)

COC(C)CCC(F)(F)F + ammonia, N -> NCCC(F)(F)F + CCOC; broken C-C in COC(C)CCC(F)(F)F 363.4, N-H in ammonia, N 448.6; formed C-N in NCCC(F)(F)F 360.0, C-H in CCOC 397.3; ΔH 812.0 - 757.3 = 54.7 kJ/mol

Cc1ccc(C)[nH]1 + hydrogen, [H][H] -> Cc1ccc[nH]1 + methane, C; broken C-C in Cc1ccc(C)[nH]1 463.4, H-H in hydrogen, [H][H] 435.4; formed C-H in Cc1ccc[nH]1 500.5, C-H in methane, C 438.0; ΔH 898.8 - 938.5 = -39.7 kJ/mol